**Acidities (computed, gas phase, 298.15 K, ±1.9 kJ/mol)**

**CSCC(N)CC#N**

ion formed       atom  deprotonation enthalpy (kJ/mol)
CSCC(N)[CH-]C#N  C     1534.7
CSCC([NH-])CC#N  N     1570.6

**NC(S)C(=O)OCCl**

ion formed         atom  deprotonation enthalpy (kJ/mol)
NC([S-])C(=O)OCCl  S     1419.3
N[C-](S)C(=O)OCCl  C     1473.8